# Bond lengths and angles, computed (isolated molecules, atoms numbered as in the SMILES, hydrogens last)

## COC[C@H](N)CC#N

| bond | length (Å) |
| --- | --- |
| C1-O2 | 1.410 |
| O2-C3 | 1.411 |
| C3-C4 | 1.514 |
| C4-N5 | 1.450 |
| C4-C6 | 1.542 |
| C6-C7 | 1.460 |
| C7#N8 | 1.156 |

| angle | value (degrees) |
| --- | --- |
| C1-O2-C3 | 111.8 |
| O2-C3-C4 | 108.0 |
| C3-C4-N5 | 108.9 |
| C3-C4-C6 | 109.4 |
| N5-C4-C6 | 114.5 |
| C4-C6-C7 | 110.9 |
| C6-C7-N8 | 177.3 |

## C[Si](C)(C)C[C@H](c1cc2cc(C=O)cc(Cl)c2nn1)[N+](=O)[O-]

| bond | length (Å) |
| --- | --- |
| C1-Si2 | 1.869 |
| Si2-C3 | 1.863 |
| Si2-C4 | 1.866 |
| Si2-C5 | 1.897 |
| C5-C6 | 1.520 |
| C6-C7 | 1.505 |
| C7:C8 | 1.375 |
| C8:C9 | 1.400 |
| C9:C10 | 1.418 |
| C10:C11 | 1.369 |
| C11-C12 | 1.482 |
| C12=O13 | 1.207 |
| C11:C14 | 1.420 |
| C14:C15 | 1.364 |
| C15-Cl16 | 1.715 |
| C15:C17 | 1.431 |
| C17:N18 | 1.356 |
| N18:N19 | 1.303 |
| C6-N20 | 1.517 |
| N20=O21 | 1.218 |
| N20-O22 | 1.223 |
| N19:C7 | 1.359 |
| C17:C9 | 1.414 |

| angle | value (degrees) |
| --- | --- |
| C1-Si2-C3 | 110.3 |
| C1-Si2-C4 | 109.4 |
| C1-Si2-C5 | 110.8 |
| C3-Si2-C4 | 111.1 |
| C3-Si2-C5 | 109.1 |
| C4-Si2-C5 | 106.0 |
| Si2-C5-C6 | 115.2 |
| C5-C6-C7 | 113.2 |
| C5-C6-N20 | 109.3 |
| C7-C6-N20 | 109.6 |
| C6-C7-C8 | 123.8 |
| C6-C7-N19 | 113.2 |
| C8-C7-N19 | 122.9 |
| C7-C8-C9 | 117.7 |